**Calculated geometry (isolated molecules, Å, at the energy minimum)**

27
C13H9F3O2
F 0.1542 4.6570 -2.6076
O 1.4609 -2.9216 3.2337
C 1.0643 0.3963 -0.8783
C 0.1560 -0.3431 1.3626
C 0.6427 -2.5627 2.4230
C 1.0929 1.3076 -1.9280
H 1.7541 1.1540 -2.7673
H -0.7617 -4.0687 2.9377
O -0.5337 -0.0984 2.3307
C -2.0683 -3.0573 0.1643
H -1.2161 3.5147 -0.7827
C 0.9972 -1.6034 1.3082
H -1.2516 1.8771 1.0929
H 2.0515 -1.3417 1.4013
F -0.8012 3.1736 -3.8365
C -0.7928 -3.0717 2.5025
H 0.8456 -2.0999 0.3482
C -0.5833 2.6394 -0.8044
F 1.3462 3.3040 -3.7872
H -2.5851 -3.0519 -0.7631
H -1.3068 -2.4142 3.2059
C 0.2485 3.3931 -3.0326
H 1.7117 -0.4674 -0.9145
C -0.6052 1.7317 0.2401
C 0.2165 0.6025 0.2079
C -1.5050 -3.0720 1.2296
C 0.2682 2.4231 -1.8865

Structure: C#CCC(=O)CC(=O)c1ccc(C(F)(F)F)cc1

26
C9H15NO
H -2.4603 2.7335 -0.1486
H -0.8164 -3.6171 -2.0615
C -0.3323 2.3918 0.0850
H 0.1821 -1.7622 1.8772
O -0.9313 -0.7973 -2.7558
H -0.9647 0.9748 -1.4875
H 0.9298 -3.3916 -2.2181
H 2.3131 0.1641 0.7401
H -0.0346 3.1549 -0.6385
H -1.7078 3.7496 1.0821
H 1.9116 -1.6043 2.4356
H -2.0169 2.0410 1.4051
C -0.3438 1.0651 -0.6086
N 0.3775 -1.2326 -0.9356
C -0.2459 -1.5640 -2.1064
C 0.3653 -0.0071 -0.2289
H -0.1442 -3.0718 -3.5984
H -0.2395 0.6235 2.4093
H 0.4096 2.4115 0.8809
C 1.2745 -0.0601 0.9515
C -1.7088 2.7537 0.6401
C 1.0482 -1.1275 1.9982
C 0.7907 0.3157 2.3194
C -0.0413 -3.0039 -2.5205
H 1.4815 0.8236 2.9747
H 0.9039 -1.9633 -0.4908

Structure: CC/C=C(/NC(C)=O)C1CC1

24
C10H12O2
H 2.9207 -1.4188 0.9471
C 0.1660 -2.3523 -0.7879
H -1.5427 2.8175 -1.0049
H 1.6063 -3.4405 0.3809
H -1.1139 -1.0185 -1.8729
H 2.2129 0.7905 0.1090
H -0.3283 2.9571 1.1597
C 1.6408 -0.0909 -0.1491
H -0.7684 1.2441 2.8387
C -0.8410 2.0525 0.8583
H -0.4137 -3.2293 -1.0395
H 0.8375 2.1193 -1.3103
H -0.5871 -1.4048 1.3995
C -0.2249 -1.1048 -1.2610
H -1.9933 1.1487 -0.6920
C 0.0275 1.3939 -1.4026
H -0.2515 1.3511 -2.4568
O -1.8109 0.0244 1.5251
C 1.3014 -2.4719 0.0115
C -1.0755 1.1475 1.8066
C 2.0399 -1.3367 0.3262
C 0.5057 0.0429 -0.9466
C -1.1882 1.8741 -0.5880
O -1.1193 -1.0950 2.1488

Structure: OO/C=C\CCc1ccccc1

32
C12H20
H 3.4003 0.6775 -0.6006
C -0.1113 -0.4549 0.5519
H 2.3098 -1.7431 0.8180
H -1.1648 0.1994 -1.2154
H 0.6829 -0.0577 1.1915
C -1.3112 -0.7611 1.4727
C 1.6931 1.8745 -0.3108
H -0.0540 -1.2788 3.1656
C 0.7537 1.1533 -1.2392
C 2.9640 1.5342 -0.1028
C -2.5145 -1.3374 0.7327
C -0.4633 0.6140 -0.4879
H 1.9777 -3.0855 -0.4102
H 1.2292 2.3890 -2.9901
C 0.4267 -1.6831 -0.1209
H -0.6184 -2.6647 2.2356
H -0.9769 1.4411 0.0124
H -1.6114 0.1995 1.9041
C 0.3932 2.0805 -2.3713
H -0.9711 3.2372 -3.4739
H -2.8662 -0.6768 -0.0587
H 1.3017 0.3066 -1.6642
H -1.6888 2.2991 -2.0583
H 1.2763 2.7378 0.2004
H -2.2739 -2.3039 0.2880
C -0.8194 2.5612 -2.6447
C 1.6339 -2.2002 0.1063
H 3.5968 2.0993 0.5666
C -0.9040 -1.6833 2.6148
H -3.3411 -1.4944 1.4256
H -1.7293 -1.8180 3.3142
H -0.2196 -2.1614 -0.8513

Structure: C=CC(C=C)C[C@H](C=C)C(C)C

36
C14H20FN
H -2.9091 0.3680 -0.2647
H -2.9739 0.3444 4.3543
C 0.0972 -1.1117 -1.2951
C -1.1502 1.5124 0.1952
H 2.6181 -1.9927 -1.0650
C 0.3111 0.7594 3.6367
H 0.0441 0.5966 -2.5877
H -3.1591 0.9404 1.9534
C -2.1823 0.8875 2.4163
H -1.9742 0.8203 -1.6630
C 2.6659 -0.2824 -2.3587
H 1.6695 -1.8236 -3.4766
H 3.2392 -0.5278 -0.2908
H -1.6871 2.4598 0.0996
H 1.0918 1.2939 1.7122
H 0.2523 -2.1979 -1.4257
H 1.2697 0.7079 4.1319
C -1.8857 0.4583 -0.6371
C 2.4844 -0.9020 -0.9825
H -0.6051 -0.8735 -3.3155
H -0.1484 1.6600 -0.2043
C -2.0951 0.5537 3.7626
H 3.6466 -0.5464 -2.7571
H 1.0656 -0.9164 0.4804
C 0.1993 1.0893 2.2883
C -0.8430 0.4939 4.3471
C -1.2703 -0.9404 -0.6354
H 2.6283 0.8048 -2.2604
C 0.1916 -0.4819 -2.6791
F -0.7483 0.1704 5.6499
N 1.1651 -0.5585 -0.4621
H -1.9623 -1.6094 -1.1528
C 1.5596 -0.7497 -3.2982
H 1.6441 -0.2552 -4.2666
H -1.2077 -1.3073 0.3942
C -1.0415 1.1558 1.6564

Structure: Fc1ccc(CCC[C@H]2CCCCN2)cc1

43
C15H20BBrN4O2
C 1.5894 -0.3208 -2.1819
H 2.1839 -0.7071 4.1297
C -3.3063 0.4482 -0.8251
H 1.7264 -0.4599 -5.0664
H -1.8978 2.8693 -0.4566
H -0.6926 -1.1727 -4.3428
C -0.7557 0.3811 -0.7610
C 1.6614 0.3181 -0.9528
H 0.9690 -1.9236 -5.7244
H 1.5349 -3.9852 1.8676
H 2.4983 -0.5512 -2.7169
C 1.1756 -1.8416 1.3495
C 1.1955 0.7083 2.0364
H 2.0631 2.0021 5.0622
H 2.6272 0.5630 -0.5314
C 1.5628 -2.9406 2.1242
H 0.8830 3.1230 2.1266
C 1.4218 -0.7324 2.1564
H -4.1774 0.6556 -0.2109
N 0.7235 1.3271 1.0036
H 0.7834 -1.8492 0.3498
H -1.3329 -0.0121 1.8968
C 0.3406 -0.6581 -2.7002
N 0.1894 -1.3546 -3.8948
B 1.4615 1.7208 3.2384
O 1.9467 1.2834 4.4363
H -3.0474 2.4595 0.8206
H -2.2237 -1.2006 0.9513
H -1.7554 -0.5502 -2.4147
H -1.3116 2.4240 1.1472
C -0.8015 -0.2990 -1.9745
C -2.0699 2.2188 0.3987
O 1.1980 3.0275 3.0376
C 0.5220 0.6533 -0.2286
C 1.3050 -1.4383 -4.8121
H 2.0976 -2.0507 -4.3842
H -3.0882 0.1081 1.7779
Br -3.5661 1.5509 -2.4161
H -3.3522 -0.5814 -1.1668
N 1.9227 -1.2421 3.3174
C -2.0433 0.7446 -0.0186
N 2.0193 -2.5684 3.3234
C -2.1800 -0.1470 1.2291

Structure: CNc1ccc(/N=C(/B(O)O)c2ccn[nH]2)c(C(C)(C)CBr)c1